**Bond dissociation enthalpy by substituent (calculated, isolated molecules, 298.15 K, from a machine-learned potential, ±0.5 kcal/mol)**

substituent: molecule | product | bond dissociation enthalpy (kcal/mol)
benzyl: CN(C)CCCCCc1ccccc1 | CN(C)[CH]CCCCc1ccccc1 + [H] | 91.9
fluoro: CN(C)CCCCF | CN(C)[CH]CCCF + [H] | 92.0
H: CCCCN(C)C | CCC[CH]N(C)C + [H] | 92.0
amino: CN(C)CCCCN | CN(C)[CH]CCCN + [H] | 92.2
acetoxy: CC(=O)OCCCCN(C)C | CC(=O)OCCC[CH]N(C)C + [H] | 92.6
formyl: CN(C)CCCCC=O | CN(C)[CH]CCCC=O + [H] | 92.6
hydroxymethyl: CN(C)CCCCCO | CN(C)[CH]CCCCO + [H] | 93.4
hydroxy: CN(C)CCCCO | CN(C)[CH]CCCO + [H] | 95.6